Conformers (calculated, isolated molecules, atoms numbered as in the SMILES, hydrogens last, ±0.004 eV)

CC(=O)Nc1cc(N(C)C)ccn1

{"conformer": "1", "shape": "C1-C2-N4-C5 -176°; C2-N4-C5-C6 -2°; C6-C7-N8-C9 167°", "relative_energy_ev": 0.000}
{"conformer": "2", "shape": "C1-C2-N4-C5 179°; C2-N4-C5-C6 0°; C6-C7-N8-C9 167°", "relative_energy_ev": 0.003}
{"conformer": "3", "shape": "C1-C2-N4-C5 1°; C2-N4-C5-C6 -179°; C6-C7-N8-C9 13°", "relative_energy_ev": 0.184}
{"conformer": "4", "shape": "C1-C2-N4-C5 -1°; C2-N4-C5-C6 0°; C6-C7-N8-C9 168°", "relative_energy_ev": 0.232}

CO[C@@H]1COCS[C@@H]1S(C)(=O)=O

{"conformer": "1", "shape": "C1-O2-C3-C4 -166°; S7-C8-S9-C10 48°; O2 on C3 equatorial; S9 on C8 axial", "relative_energy_ev": 0.000}
{"conformer": "2", "shape": "C1-O2-C3-C4 -153°; S7-C8-S9-C10 174°; O2 on C3 equatorial; S9 on C8 axial", "relative_energy_ev": 0.029}
{"conformer": "3", "shape": "C1-O2-C3-C4 -80°; S7-C8-S9-C10 50°; O2 on C3 equatorial; S9 on C8 axial", "relative_energy_ev": 0.111}
{"conformer": "4", "shape": "C1-O2-C3-C4 -87°; S7-C8-S9-C10 -52°", "relative_energy_ev": 0.150}
{"conformer": "5", "shape": "C1-O2-C3-C4 33°; S7-C8-S9-C10 51°; O2 on C3 equatorial; S9 on C8 axial", "relative_energy_ev": 0.158}

CO[C@@H]1COCS[C@H]1S(C)(=O)=O

{"conformer": "1", "shape": "C1-O2-C3-C4 -61°; S7-C8-S9-C10 -60°; O2 on C3 axial; S9 on C8 axial", "relative_energy_ev": 0.000}
{"conformer": "2", "shape": "C1-O2-C3-C4 -154°; S7-C8-S9-C10 -57°; O2 on C3 axial; S9 on C8 axial", "relative_energy_ev": 0.003}
{"conformer": "3", "shape": "C1-O2-C3-C4 -99°; S7-C8-S9-C10 -150°; O2 on C3 equatorial; S9 on C8 equatorial", "relative_energy_ev": 0.044}
{"conformer": "4", "shape": "C1-O2-C3-C4 -124°; S7-C8-S9-C10 -43°; O2 on C3 equatorial; S9 on C8 equatorial", "relative_energy_ev": 0.115}

CC(C)c1cc2ncncc2c2cnncc12

{"conformer": "1", "shape": "C1-C2-C4-C5 -21°", "relative_energy_ev": 0.000}
{"conformer": "2", "shape": "C1-C2-C4-C5 115°", "relative_energy_ev": 0.085}

NCc1ncccc1C(F)F

{"conformer": "1", "shape": "H12-N1-C2-C3 -65°; N1-C2-C3-N4 109°; C7-C8-C9-F10 106°", "relative_energy_ev": 0.000}
{"conformer": "2", "shape": "H12-N1-C2-C3 56°; N1-C2-C3-N4 -81°; C7-C8-C9-F10 115°", "relative_energy_ev": 0.029}
{"conformer": "3", "shape": "H12-N1-C2-C3 56°; N1-C2-C3-N4 -4°; C7-C8-C9-F10 -124°", "relative_energy_ev": 0.072}

19
NCc1ncccc1C(F)F conformer 1, 0.000 eV
N 0.928 -2.114 -0.971
C 1.498 -0.776 -0.777
C 0.635 0.001 0.183
N 1.156 0.212 1.394
C 0.419 0.878 2.289
C -0.855 1.357 2.028
C -1.400 1.129 0.771
C -0.648 0.442 -0.168
C -1.184 0.177 -1.545
F -0.562 0.992 -2.450
F -2.508 0.472 -1.606
H 0.969 -2.625 -0.098
H 1.487 -2.633 -1.636
H 2.510 -0.776 -0.370
H 1.518 -0.276 -1.746
H 0.876 1.027 3.258
H -1.406 1.890 2.789
H -2.393 1.473 0.521
H -1.040 -0.851 -1.865

19
NCc1ncccc1C(F)F conformer 2, 0.029 eV
N 2.689 0.313 0.233
C 1.699 0.257 -0.839
C 0.381 -0.344 -0.414
N 0.350 -1.682 -0.399
C -0.762 -2.284 0.025
C -1.892 -1.599 0.450
C -1.865 -0.214 0.434
C -0.712 0.427 0.001
C -0.628 1.924 -0.016
F 0.317 2.352 0.872
F -1.804 2.478 0.367
H 2.822 -0.618 0.608
H 2.340 0.888 0.990
H 1.569 1.264 -1.231
H 2.098 -0.362 -1.639
H -0.746 -3.366 0.018
H -2.767 -2.139 0.780
H -2.720 0.365 0.750
H -0.369 2.339 -0.989

19
NCc1ncccc1C(F)F conformer 3, 0.072 eV
N -0.295 -1.625 2.457
C -0.173 -1.534 1.017
C -0.081 -0.130 0.441
N -0.208 0.881 1.297
C -0.141 2.135 0.834
C 0.053 2.451 -0.499
C 0.186 1.400 -1.398
C 0.122 0.097 -0.935
C 0.283 -1.013 -1.926
F -0.781 -1.859 -1.904
F 1.383 -1.766 -1.648
H -1.097 -1.087 2.757
H 0.497 -1.167 2.890
H 0.705 -2.097 0.700
H -1.027 -2.034 0.560
H -0.249 2.916 1.575
H 0.098 3.480 -0.822
H 0.339 1.592 -2.452
H 0.388 -0.637 -2.942

O=C(/C=C/Cl)OCC1CCC1

{"conformer": "1", "shape": "O1-C2-C3-C4 0°; O1-C2-O6-C7 1°; C2-O6-C7-C8 82°; O6-C7-C8-C9 169°", "relative_energy_ev": 0.000}
{"conformer": "2", "shape": "O1-C2-C3-C4 0°; O1-C2-O6-C7 0°; C2-O6-C7-C8 180°; O6-C7-C8-C9 53°", "relative_energy_ev": 0.000}
{"conformer": "3", "shape": "O1-C2-C3-C4 0°; O1-C2-O6-C7 0°; C2-O6-C7-C8 -179°; O6-C7-C8-C9 173°", "relative_energy_ev": 0.001}
{"conformer": "4", "shape": "O1-C2-C3-C4 1°; O1-C2-O6-C7 2°; C2-O6-C7-C8 95°; O6-C7-C8-C9 -178°", "relative_energy_ev": 0.007}
{"conformer": "5", "shape": "O1-C2-C3-C4 0°; O1-C2-O6-C7 0°; C2-O6-C7-C8 -179°; O6-C7-C8-C9 169°", "relative_energy_ev": 0.016}